# Electron affinities of radicals, calculated (gas phase, 298.15 K, from a machine-learned potential, ±2 kJ/mol)

radical                    anion                       electron affinity (kJ/mol)
[CH2]C(=O)CC(=O)CCO        [CH2-]C(=O)CC(=O)CCO        255
CC(=O)[CH]C(=O)CCO         CC(=O)[CH-]C(=O)CCO         301
CC(=O)CC(=O)[CH]CO         CC(=O)CC(=O)[CH-]CO         245
CC(=O)CC(=O)CC[O]          CC(=O)CC(=O)CC[O-]          265
[CH2]C(=O)CC(=O)CNC(C)=O   [CH2-]C(=O)CC(=O)CNC(C)=O   281
CC(=O)[CH]C(=O)CNC(C)=O    CC(=O)[CH-]C(=O)CNC(C)=O    313
CC(=O)CC(=O)[CH]NC(C)=O    CC(=O)CC(=O)[CH-]NC(C)=O    212
CC(=O)CC(=O)C[N]C(C)=O     CC(=O)CC(=O)C[N-]C(C)=O     324
[CH2]C(=O)NCC(=O)CC(C)=O   [CH2-]C(=O)NCC(=O)CC(C)=O   213
[CH2]C(=O)CC(=O)COC(C)=O   [CH2-]C(=O)CC(=O)COC(C)=O   230
CC(=O)[CH]C(=O)COC(C)=O    CC(=O)[CH-]C(=O)COC(C)=O    297
CC(=O)CC(=O)[CH]OC(C)=O    CC(=O)CC(=O)[CH-]OC(C)=O    222
[CH2]C(=O)OCC(=O)CC(C)=O   [CH2-]C(=O)OCC(=O)CC(C)=O   241
CC(=O)[CH]C(=O)CP(=O)(O)O  CC(=O)[CH-]C(=O)CP(=O)(O)O  373
CC(=O)CC(=O)[CH]P(=O)(O)O  CC(=O)CC(=O)[CH-]P(=O)(O)O  340
CC(=O)CC(=O)CP([O])(=O)O   CC(=O)CC(=O)CP(=O)([O-])O   456
[CH2]C(=O)CC(C)C           [CH2-]C(=O)CC(C)C           182
CC(=O)[CH]C(C)C            CC(=O)[CH-]C(C)C            167
[CH2]C(=O)CC(F)F           [CH2-]C(=O)CC(F)F           219